# Bond dissociation enthalpy by substituent, calculated (isolated molecules, 298.15 K, ±2 kJ/mol)

substituent,molecule,product,bond dissociation enthalpy (kJ/mol)
tert-butyl,CN(C)c1ccc(C(C)(C)C)[nH]1,CN(C)c1c[c]c(C(C)(C)C)[nH]1 + [H],495.5
dimethylamino,CN(C)c1ccc(N(C)C)[nH]1,CN(C)c1[c]cc(N(C)C)[nH]1 + [H],495.9
isopropyl,CC(C)c1ccc(N(C)C)[nH]1,CC(C)c1[c]cc(N(C)C)[nH]1 + [H],496.2
ethyl,CCc1ccc(N(C)C)[nH]1,CCc1[c]cc(N(C)C)[nH]1 + [H],496.5
hydroxy,CN(C)c1ccc(O)[nH]1,CN(C)c1c[c]c(O)[nH]1 + [H],496.6
methyl,Cc1ccc(N(C)C)[nH]1,Cc1[c]cc(N(C)C)[nH]1 + [H],497.2
H,CN(C)c1ccc[nH]1,CN(C)c1c[c]c[nH]1 + [H],497.2
hydroxymethyl,CN(C)c1ccc(CO)[nH]1,CN(C)c1c[c]c(CO)[nH]1 + [H],497.5
amino,CN(C)c1ccc(N)[nH]1,CN(C)c1c[c]c(N)[nH]1 + [H],497.6
acetamido,CC(=O)Nc1ccc(N(C)C)[nH]1,CC(=O)Nc1[c]cc(N(C)C)[nH]1 + [H],498.8
methoxy,COc1ccc(N(C)C)[nH]1,COc1[c]cc(N(C)C)[nH]1 + [H],499.0
methylthio,CSc1ccc(N(C)C)[nH]1,CSc1[c]cc(N(C)C)[nH]1 + [H],499.0
formyl,CN(C)c1ccc(C=O)[nH]1,CN(C)c1c[c]c(C=O)[nH]1 + [H],499.6
ethynyl,C#Cc1ccc(N(C)C)[nH]1,C#Cc1[c]cc(N(C)C)[nH]1 + [H],500.4
carboxy,CN(C)c1ccc(C(=O)O)[nH]1,CN(C)c1c[c]c(C(=O)O)[nH]1 + [H],502.0
bromo,CN(C)c1ccc(Br)[nH]1,CN(C)c1c[c]c(Br)[nH]1 + [H],502.3
trifluoromethyl,CN(C)c1ccc(C(F)(F)F)[nH]1,CN(C)c1c[c]c(C(F)(F)F)[nH]1 + [H],502.4
methylsulfonyl,CN(C)c1ccc(S(C)(=O)=O)[nH]1,CN(C)c1c[c]c(S(C)(=O)=O)[nH]1 + [H],503.1
acetoxy,CC(=O)Oc1ccc(N(C)C)[nH]1,CC(=O)Oc1[c]cc(N(C)C)[nH]1 + [H],503.6
nitro,CN(C)c1ccc([N+](=O)[O-])[nH]1,CN(C)c1c[c]c([N+](=O)[O-])[nH]1 + [H],507.7

substituent,molecule,product,bond dissociation enthalpy (kJ/mol)
tert-butyl,CCc1nc2ccc(C(C)(C)C)cc2[nH]1,CCc1nc2[c]cc(C(C)(C)C)cc2[nH]1 + [H],477.1
cyclopropyl,CCc1nc2ccc(C3CC3)cc2[nH]1,CCc1nc2[c]cc(C3CC3)cc2[nH]1 + [H],477.7
ethyl,CCc1ccc2nc(CC)[nH]c2c1,CCc1c[c]c2nc(CC)[nH]c2c1 + [H],477.8
methyl,CCc1nc2ccc(C)cc2[nH]1,CCc1nc2[c]cc(C)cc2[nH]1 + [H],477.9
aminomethyl,CCc1nc2ccc(CN)cc2[nH]1,CCc1nc2[c]cc(CN)cc2[nH]1 + [H],478.1
methylthio,CCc1nc2ccc(SC)cc2[nH]1,CCc1nc2[c]cc(SC)cc2[nH]1 + [H],478.2
benzyl,CCc1nc2ccc(Cc3ccccc3)cc2[nH]1,CCc1nc2[c]cc(Cc3ccccc3)cc2[nH]1 + [H],478.2
methoxy,CCc1nc2ccc(OC)cc2[nH]1,CCc1nc2[c]cc(OC)cc2[nH]1 + [H],478.3
acetamido,CCc1nc2ccc(NC(C)=O)cc2[nH]1,CCc1nc2[c]cc(NC(C)=O)cc2[nH]1 + [H],478.5
H,CCc1nc2ccccc2[nH]1,CCc1nc2[c]cccc2[nH]1 + [H],478.6
hydroxymethyl,CCc1nc2ccc(CO)cc2[nH]1,CCc1nc2[c]cc(CO)cc2[nH]1 + [H],478.8
acetoxy,CCc1nc2ccc(OC(C)=O)cc2[nH]1,CCc1nc2[c]cc(OC(C)=O)cc2[nH]1 + [H],479.5
acetyl,CCc1nc2ccc(C(C)=O)cc2[nH]1,CCc1nc2[c]cc(C(C)=O)cc2[nH]1 + [H],479.6
carbamoyl,CCc1nc2ccc(C(N)=O)cc2[nH]1,CCc1nc2[c]cc(C(N)=O)cc2[nH]1 + [H],479.6
ethynyl,C#Cc1ccc2nc(CC)[nH]c2c1,C#Cc1c[c]c2nc(CC)[nH]c2c1 + [H],479.6
fluoro,CCc1nc2ccc(F)cc2[nH]1,CCc1nc2[c]cc(F)cc2[nH]1 + [H],480.1
carboxy,CCc1nc2ccc(C(=O)O)cc2[nH]1,CCc1nc2[c]cc(C(=O)O)cc2[nH]1 + [H],480.3
methylsulfonyl,CCc1nc2ccc(S(C)(=O)=O)cc2[nH]1,CCc1nc2[c]cc(S(C)(=O)=O)cc2[nH]1 + [H],481.0
trifluoromethyl,CCc1nc2ccc(C(F)(F)F)cc2[nH]1,CCc1nc2[c]cc(C(F)(F)F)cc2[nH]1 + [H],481.2
cyano,CCc1nc2ccc(C#N)cc2[nH]1,CCc1nc2[c]cc(C#N)cc2[nH]1 + [H],481.6

substituent,molecule,product,bond dissociation enthalpy (kJ/mol)
4-(trifluoromethyl)phenyl,C#CCCC(=O)NCc1ccc(C(F)(F)F)cc1,C#CCCC(=O)N[CH]c1ccc(C(F)(F)F)cc1 + [H],349.1
dihydroxyboryl,C#CCCC(=O)NCB(O)O,C#CCCC(=O)N[CH]B(O)O + [H],362.6
amino,C#CCCC(=O)NCN,C#CCCC(=O)N[CH]N + [H],391.3
H,C#CCCC(=O)NC,C#CCCC(=O)N[CH2] + [H],392.9
trifluoromethyl,C#CCCC(=O)NCC(F)(F)F,C#CCCC(=O)N[CH]C(F)(F)F + [H],395.0
isopropyl,C#CCCC(=O)NCC(C)C,C#CCCC(=O)N[CH]C(C)C + [H],395.5